A relaxed molecule: computed positions (Å); atoms in no particular order

Positions:
H1 1.047 -1.160 1.067
H2 0.918 -2.697 1.861
C3 -0.084 2.227 0.315
H4 -2.507 0.934 -0.300
H5 -0.690 2.001 -1.696
N6 0.776 -2.132 1.043
O7 1.368 0.723 1.624
H8 0.234 2.250 2.438
H9 -2.458 -1.467 -0.455
H10 -0.611 -2.346 -1.902
C11 -0.016 -2.643 0.075
C12 0.184 1.516 1.629
O13 -0.469 -3.774 0.103
H14 -0.929 2.903 0.476
H15 1.690 -1.294 -1.824
H16 0.772 2.862 0.064
C17 -1.589 0.437 -0.596
C18 0.796 -0.801 -1.461
H19 -0.624 0.822 1.856
C20 0.773 0.527 -1.360
C21 -1.568 -0.892 -0.683
H22 2.101 1.271 1.336
H23 1.649 1.097 -1.651
C24 -0.352 -1.682 -1.075
C25 -0.410 1.318 -0.885

SMILES: NC(=O)[C@@H]1C=C[C@H](CCO)C=C1